## Vibrations of O=[N+]([O-])c1cccc2ccc(C3CC3)cc12, C13H11NO2 (calculated, gas phase, harmonic)

Harmonic vibrations (cm^-1): 49, 62, 75, 130, 145, 184, 216, 236, 303, 352, 370, 406, 420, 465, 512, 538, 548, 599, 667, 669, 692, 750, 759, 792, 804, 810, 833, 848, 856, 890, 893, 938, 941, 952, 982, 994, 1032, 1051, 1058, 1076, 1094, 1134, 1172, 1177, 1197, 1206, 1224, 1241, 1262, 1293, 1358, 1384, 1401, 1408, 1417, 1477, 1479, 1495, 1521, 1551, 1580, 1616, 1652, 1681, 3147, 3150, 3175, 3176, 3183, 3192, 3209, 3226, 3227, 3233, 3246
Zero-point energy: 556.7 kJ/mol
Entropy at 298.15 K (vibrations below 60 cm^-1 counted as 60): 468.5 J/(mol K)
Rotational constants (GHz): 0.935, 0.370, 0.275